Reaction enthalpies from bond strengths, computed (isolated molecules, 298.15 K, bond dissociation enthalpies in kJ/mol, machine-learned potential, ±2 kJ/mol)

CS(=O)(=O)CCCCCC=O + hydrogen sulfide, S → O=CCCCCS + dimethyl sulfone, CS(C)(=O)=O
Broken: C-C in CS(=O)(=O)CCCCCC=O 389.4, S-H in hydrogen sulfide, S 380.5
Formed: C-S in O=CCCCCS 313.4, C-H in dimethyl sulfone, CS(C)(=O)=O 437.7
ΔH = 769.9 - 751.1 = 18.8 kJ/mol

CS(=O)(=O)CCCCCCc1ccccc1 + methane, C → ethylbenzene, CCc1ccccc1 + CCCCCS(C)(=O)=O
Broken: C-C in CS(=O)(=O)CCCCCCc1ccccc1 328.4, C-H in methane, C 438.0
Formed: C-C in ethylbenzene, CCc1ccccc1 324.2, C-H in CCCCCS(C)(=O)=O 425.2
ΔH = 766.4 - 749.4 = 17.0 kJ/mol

CSCCCCCBr + chloromethane, CCl → CCSC + ClCCCCBr
Broken: C-C in CSCCCCCBr 340.0, C-Cl in chloromethane, CCl 349.7
Formed: C-C in CCSC 342.5, C-Cl in ClCCCCBr 357.0
ΔH = 689.7 - 699.5 = -9.8 kJ/mol

CSCCCCCC=O + bromine, BrBr → O=CCCCCBr + CSCBr
Broken: C-C in CSCCCCCC=O 341.4, Br-Br in bromine, BrBr 192.5
Formed: C-Br in O=CCCCCBr 300.5, C-Br in CSCBr 262.0
ΔH = 533.9 - 562.5 = -28.6 kJ/mol